Conformers (computed, isolated molecules, atoms numbered as in the SMILES, hydrogens last, from a machine-learned potential, ±0.1 kcal/mol):

**O=C1CC[C@@H](CO)C[C@H]1O**

| conformer | shape | relative energy (kcal/mol) |
| --- | --- | --- |
| 1 | C4-C5-C6-O7 -61°; C5-C6-O7-H18 -179°; C8-C9-O10-H22 126°; hydrogen bond O10-H···O1 2.02 Å | 0.00 |
| 2 | C4-C5-C6-O7 -59°; C5-C6-O7-H18 -71°; C8-C9-O10-H22 126°; hydrogen bond O10-H···O1 2.02 Å | 0.41 |
| 3 | C4-C5-C6-O7 60°; C5-C6-O7-H18 75°; C8-C9-O10-H22 125°; hydrogen bond O10-H···O1 2.02 Å | 0.65 |
| 4 | C4-C5-C6-O7 -177°; C5-C6-O7-H18 68°; C8-C9-O10-H22 125°; hydrogen bond O10-H···O1 2.03 Å | 0.84 |
| 5 | C4-C5-C6-O7 58°; C5-C6-O7-H18 178°; C8-C9-O10-H22 132°; hydrogen bond O10-H···O1 2.04 Å | 3.83 |

**O=C1CC[C@@H](CO)C[C@@H]1S**

| conformer | shape | relative energy (kcal/mol) |
| --- | --- | --- |
| 1 | C4-C5-C6-O7 -177°; C5-C6-O7-H18 180°; C8-C9-S10-H22 178° | 0.00 |
| 2 | C4-C5-C6-O7 -62°; C5-C6-O7-H18 -179°; C8-C9-S10-H22 -53° | 0.99 |
| 3 | C4-C5-C6-O7 62°; C5-C6-O7-H18 178°; C8-C9-S10-H22 -116° | 1.39 |
| 4 | C4-C5-C6-O7 -59°; C5-C6-O7-H18 -67°; C8-C9-S10-H22 -121° | 1.43 |
| 5 | C4-C5-C6-O7 -179°; C5-C6-O7-H18 -180°; C8-C9-S10-H22 -122° | 1.47 |